**Calculated conformers (isolated molecules, atoms numbered as in the SMILES, hydrogens last, ±0.1 kcal/mol)**

NC(=O)c1cc(-c2ccccc2)on1

conformer: shape | relative energy (kcal/mol)
1: H15-N1-C2-O3 -1°; N1-C2-C4-C5 180°; C5-C6-C7-C8 0° | 0.00
2: H15-N1-C2-O3 161°; N1-C2-C4-C5 -28°; C5-C6-C7-C8 -176° | 6.70

NC(=O)c1cc(C(F)(F)F)on1

1: H13-N1-C2-O3 -1°; N1-C2-C4-C5 180°; C5-C6-C7-F8 -120° | 0.00
2: H13-N1-C2-O3 -9°; N1-C2-C4-C5 31°; C5-C6-C7-F8 118° | 6.68

NC(=O)c1cc(Cc2ccccc2)no1

1: H16-N1-C2-O3 -180°; N1-C2-C4-C5 -180°; C5-C6-C7-C8 58°; C6-C7-C8-C9 -118° | 0.00
2: H16-N1-C2-O3 179°; N1-C2-C4-C5 -180°; C5-C6-C7-C8 58°; C6-C7-C8-C9 66° | 0.00
3: H16-N1-C2-O3 0°; N1-C2-C4-C5 180°; C5-C6-C7-C8 57°; C6-C7-C8-C9 71° | 0.03

NC(=O)c1cc(S)on1

1: H10-N1-C2-O3 179°; N1-C2-C4-C5 -179°; C5-C6-S7-H13 -180° | 0.00
2: H10-N1-C2-O3 0°; N1-C2-C4-C5 -180°; C5-C6-S7-H13 0° | 0.47
3: H10-N1-C2-O3 -10°; N1-C2-C4-C5 29°; C5-C6-S7-H13 168° | 6.44
4: H10-N1-C2-O3 161°; N1-C2-C4-C5 -30°; C5-C6-S7-H13 6° | 7.27

NCc1cc(-c2ccccc2)on1

1: H14-N1-C2-C3 175°; N1-C2-C3-C4 -46°; C4-C5-C6-C7 0° | 0.00
2: H14-N1-C2-C3 58°; N1-C2-C3-C4 74°; C4-C5-C6-C7 14° | 0.46

NCc1cc(C=O)no1

1: H10-N1-C2-C3 -58°; N1-C2-C3-C4 114°; C4-C5-C6-O7 0° | 0.00
2: H10-N1-C2-C3 72°; N1-C2-C3-C4 16°; C4-C5-C6-O7 0° | 0.33
3: H10-N1-C2-C3 -57°; N1-C2-C3-C4 114°; C4-C5-C6-O7 178° | 4.59
4: H10-N1-C2-C3 170°; N1-C2-C3-C4 -16°; C4-C5-C6-O7 178° | 4.66